**Conformers of CC(=O)NC[Si](C)(C)c1nc(S)c(OC(F)(F)F)o1, calculated (isolated molecules, atoms numbered as in the SMILES, hydrogens last, ±0.4 kJ/mol)**

conformer: shape | energy above the lowest (kJ/mol)
- 1: C1-C2-N4-C5 -179°; C2-N4-C5-Si6 -5°; N4-C5-Si6-C7 77°; C5-Si6-C9-N10 -138°; N10-C11-S12-H32 34° | 0.00
- 2: C1-C2-N4-C5 175°; C2-N4-C5-Si6 -99°; N4-C5-Si6-C7 -172°; C5-Si6-C9-N10 14°; N10-C11-S12-H32 -51° | 1.07
- 3: C1-C2-N4-C5 -177°; C2-N4-C5-Si6 104°; N4-C5-Si6-C7 170°; C5-Si6-C9-N10 -9°; N10-C11-S12-H32 49°; hydrogen bond N4-H···N10 2.28 Å | 1.10
- 4: C1-C2-N4-C5 175°; C2-N4-C5-Si6 -99°; N4-C5-Si6-C7 -172°; C5-Si6-C9-N10 15°; N10-C11-S12-H32 177° | 1.87
- 5: C1-C2-N4-C5 -176°; C2-N4-C5-Si6 98°; N4-C5-Si6-C7 171°; C5-Si6-C9-N10 -13°; N10-C11-S12-H32 -180° | 2.01